Conformers (computed, isolated molecules, atoms numbered as in the SMILES, hydrogens last, from a machine-learned potential, ±0.1 kcal/mol)

CC(C)(CN)[C@@H]1CC[C@H](CCl)[C@@H](CCO)C1:

conformer: shape | relative energy (kcal/mol)
- 1: C1-C2-C4-N5 176°; C2-C4-N5-H25 164°; C1-C2-C6-C7 60°; C8-C9-C10-Cl11 169°; C9-C12-C13-C14 -62°; C2 on C6 equatorial; C10 on C9 axial; C13 on C12 axial | 0.00
- 2: C1-C2-C4-N5 177°; C2-C4-N5-H25 68°; C1-C2-C6-C7 62°; C8-C9-C10-Cl11 172°; C9-C12-C13-C14 179°; C2 on C6 equatorial; C10 on C9 axial; C13 on C12 axial | 0.38
- 3: C1-C2-C4-N5 68°; C2-C4-N5-H25 178°; C1-C2-C6-C7 -172°; C8-C9-C10-Cl11 172°; C9-C12-C13-C14 -173°; C2 on C6 equatorial; C10 on C9 axial; C13 on C12 axial | 1.04
- 4: C1-C2-C4-N5 -60°; C2-C4-N5-H25 -81°; C1-C2-C6-C7 -170°; C8-C9-C10-Cl11 69°; C9-C12-C13-C14 -159° | 3.77
- 5: C1-C2-C4-N5 -64°; C2-C4-N5-H25 60°; C1-C2-C6-C7 -66°; C8-C9-C10-Cl11 60°; C9-C12-C13-C14 -177°; hydrogen bond N5-H···O15 2.26 Å | 4.10

CC(C)(CN)[C@@H]1CC[C@@H]2[C@H](C(F)F)CCC[C@@]2(NN)C1:

- 1: C1-C2-C4-N5 56°; C2-C4-N5-H29 -61°; C1-C2-C6-C7 50°; C9-C10-C11-F12 -74°; C16-C17-N18-N19 54° | 0.00
- 2: C1-C2-C4-N5 70°; C2-C4-N5-H29 -67°; C1-C2-C6-C7 -41°; C9-C10-C11-F12 170°; C16-C17-N18-N19 173° | 0.21
- 3: C1-C2-C4-N5 60°; C2-C4-N5-H29 -74°; C1-C2-C6-C7 173°; C9-C10-C11-F12 -162°; C16-C17-N18-N19 58° | 1.75
- 4: C1-C2-C4-N5 74°; C2-C4-N5-H29 61°; C1-C2-C6-C7 -42°; C9-C10-C11-F12 67°; C16-C17-N18-N19 50° | 3.14
- 5: C1-C2-C4-N5 -54°; C2-C4-N5-H29 60°; C1-C2-C6-C7 -47°; C9-C10-C11-F12 174°; C16-C17-N18-N19 70° | 3.52

CC(C)(CN)[C@@H]1CC[C@@H]2[C@H](C(F)F)CCC[C@]2(NN)C1:

- 1: C1-C2-C4-N5 57°; C2-C4-N5-H29 -75°; C1-C2-C6-C7 77°; C9-C10-C11-F12 168°; C16-C17-N18-N19 -66° | 0.00
- 2: C1-C2-C4-N5 -55°; C2-C4-N5-H29 58°; C1-C2-C6-C7 -167°; C9-C10-C11-F12 43°; C16-C17-N18-N19 -60° | 0.90
- 3: C1-C2-C4-N5 64°; C2-C4-N5-H29 76°; C1-C2-C6-C7 -46°; C9-C10-C11-F12 -75°; C16-C17-N18-N19 -172° | 1.29
- 4: C1-C2-C4-N5 64°; C2-C4-N5-H29 -73°; C1-C2-C6-C7 -168°; C9-C10-C11-F12 -81°; C16-C17-N18-N19 -180° | 1.50
- 5: C1-C2-C4-N5 -161°; C2-C4-N5-H29 61°; C1-C2-C6-C7 -168°; C9-C10-C11-F12 -81°; C16-C17-N18-N19 -63° | 2.32

CC(C)(CN)[C@@H]1CCC[C@@H]2CCCCC[C@@H]2C1:

- 1: C1-C2-C4-N5 69°; C2-C4-N5-H26 60°; C1-C2-C6-C7 -171° | 0.00
- 2: C1-C2-C4-N5 -60°; C2-C4-N5-H26 58°; C1-C2-C6-C7 -56° | 0.97
- 3: C1-C2-C4-N5 -52°; C2-C4-N5-H26 58°; C1-C2-C6-C7 -171° | 1.19
- 4: C1-C2-C4-N5 -179°; C2-C4-N5-H26 60°; C1-C2-C6-C7 -68° | 1.62
- 5: C1-C2-C4-N5 -69°; C2-C4-N5-H26 58°; C1-C2-C6-C7 -65° | 1.65